Calculated positions (Å), displacements from the relaxed shape (Å), forces (kJ/mol/Å, ±0.9) and work on the way back, half of force times distance (kJ/mol), distorted molecules. Atoms in the order of the SMILES, hydrogens last

C[Si](C)(C)CSC(=O)CC=O:

atom x y z dx dy dz Fx Fy Fz work
C1 1.608 0.364 -1.108 0.000 0.000 0.000 -19.0 -16.3 5.5 0.0
Si2 1.324 0.905 0.651 0.000 0.000 0.000 -46.0 -2.5 65.5 0.0
C3 0.911 2.723 0.715 0.000 0.000 0.000 8.8 5.9 -8.3 0.0
C4 2.820 0.539 1.705 0.000 0.000 0.000 5.3 0.9 -5.7 0.0
C5 -0.157 -0.013 1.503 -0.027 0.040 0.122 181.3 -308.3 -738.7 53.7
S6 -1.658 0.165 0.444 0.000 0.000 0.000 3.3 27.9 46.4 0.0
C7 -1.556 -1.215 -0.638 0.000 0.000 0.000 23.3 -5.3 22.3 0.0
O8 -0.667 -2.036 -0.621 0.000 0.000 0.000 0.7 -2.3 0.6 0.0
C9 -2.722 -1.314 -1.598 0.000 0.000 0.000 0.3 10.9 1.8 0.0
C10 -3.424 -2.644 -1.429 0.000 0.000 0.000 -1.0 -0.8 2.0 0.0
O11 -4.623 -2.757 -1.433 0.000 0.000 0.000 2.3 0.1 -0.6 0.0
H12 1.808 -0.706 -1.164 0.000 0.000 0.000 0.1 1.9 -1.7 0.0
H13 2.459 0.897 -1.535 0.000 0.000 0.000 1.4 2.9 5.3 0.0
H14 0.737 0.574 -1.730 0.000 0.000 0.000 1.4 -0.2 0.1 0.0
H15 1.725 3.322 0.301 0.000 0.000 0.000 -1.6 1.4 0.2 0.0
H16 0.743 3.057 1.740 0.000 0.000 0.000 0.1 -1.4 0.7 0.0
H17 0.012 2.942 0.138 0.000 0.000 0.000 -0.4 -0.5 0.5 0.0
H18 3.693 1.083 1.340 0.000 0.000 0.000 2.2 -0.5 0.6 0.0
H19 2.657 0.834 2.742 0.000 0.000 0.000 -1.3 0.2 -0.4 0.0
H20 3.062 -0.524 1.692 0.000 0.000 0.000 -0.2 0.2 0.2 0.0
H21 0.070 -1.126 1.407 0.000 0.000 0.000 -26.8 121.8 50.6 0.0
H22 -0.351 0.278 2.397 0.000 0.000 0.000 -135.3 167.0 554.5 0.0
H23 -2.301 -1.290 -2.606 0.000 0.000 0.000 0.7 -0.6 -0.9 0.0
H24 -3.437 -0.503 -1.484 0.000 0.000 0.000 0.9 -1.8 -0.5 0.0
H25 -2.759 -3.513 -1.305 0.000 0.000 0.000 -0.5 -0.6 -0.1 0.0

Sum of the work: 53.7 kJ/mol. Energy above the relaxed shape: 48.1 kJ/mol

N/N=C/Oc1ccccc1:

atom x y z dx dy dz Fx Fy Fz work
N1 -2.006 -1.996 2.184 0.000 0.000 0.000 -1.0 1.0 -3.2 0.0
N2 -1.141 -1.264 1.281 0.000 0.000 0.000 0.7 0.2 0.5 0.0
C3 -0.141 -1.980 0.976 0.000 0.000 0.000 0.3 -4.0 -0.6 0.0
O4 0.848 -1.556 0.169 0.000 0.000 0.000 -12.9 -19.0 -6.0 0.0
C5 0.725 -0.268 -0.353 0.000 0.000 0.000 -9.5 -148.3 39.0 0.0
C6 0.020 -0.077 -1.529 0.000 0.000 0.000 -9.4 -9.7 -12.2 0.0
C7 -0.036 1.197 -2.081 0.000 0.000 0.000 -90.9 -18.9 -133.2 0.0
C8 0.610 2.259 -1.457 0.000 0.000 0.000 -391.0 -15.6 -603.4 0.0
C9 1.166 1.799 -0.426 -0.152 -0.246 -0.146 694.2 1114.7 670.9 238.8
C10 1.379 0.774 0.281 0.000 0.000 0.000 -48.9 -680.5 171.6 0.0
H11 -2.945 -1.755 1.884 0.000 0.000 0.000 2.0 -0.8 0.5 0.0
H12 -1.907 -1.529 3.080 0.000 0.000 0.000 0.1 0.7 1.4 0.0
H13 0.020 -2.992 1.331 0.000 0.000 0.000 0.4 0.6 0.7 0.0
H14 -0.478 -0.916 -1.994 0.000 0.000 0.000 2.6 3.7 2.4 0.0
H15 -0.585 1.357 -2.997 0.000 0.000 0.000 -9.6 -14.4 -10.5 0.0
H16 0.567 3.248 -1.890 0.000 0.000 0.000 29.1 -3.8 47.1 0.0
H17 1.827 2.867 0.203 0.000 0.000 0.000 -159.5 -258.4 -151.3 0.0
H18 1.924 0.587 1.194 0.000 0.000 0.000 3.4 52.5 -13.6 0.0

Sum of the work: 238.8 kJ/mol. Energy above the relaxed shape: 278.6 kJ/mol